Bond lengths and angles of c1n[nH]c2c1[C@H]1SCCC[C@@H]1CC2, calculated (gas phase, atoms numbered as in the SMILES, hydrogens last)

{"bond": "C1:N2", "length_angstrom": 1.328}
{"bond": "N2:N3", "length_angstrom": 1.349}
{"bond": "N3:C4", "length_angstrom": 1.352}
{"bond": "C4:C5", "length_angstrom": 1.376}
{"bond": "C5-C6", "length_angstrom": 1.492}
{"bond": "C6-S7", "length_angstrom": 1.814}
{"bond": "S7-C8", "length_angstrom": 1.808}
{"bond": "C8-C9", "length_angstrom": 1.522}
{"bond": "C9-C10", "length_angstrom": 1.526}
{"bond": "C10-C11", "length_angstrom": 1.525}
{"bond": "C11-C12", "length_angstrom": 1.531}
{"bond": "C12-C13", "length_angstrom": 1.532}
{"bond": "C5:C1", "length_angstrom": 1.412}
{"bond": "C11-C6", "length_angstrom": 1.534}
{"bond": "C13-C4", "length_angstrom": 1.490}

{"angle": "N2-C1-C5", "value_degrees": 111.6}
{"angle": "C1-N2-N3", "value_degrees": 104.3}
{"angle": "N2-N3-C4", "value_degrees": 113.1}
{"angle": "N3-C4-C5", "value_degrees": 106.2}
{"angle": "N3-C4-C13", "value_degrees": 127.5}
{"angle": "C5-C4-C13", "value_degrees": 126.3}
{"angle": "C4-C5-C6", "value_degrees": 122.2}
{"angle": "C4-C5-C1", "value_degrees": 104.8}
{"angle": "C6-C5-C1", "value_degrees": 133.0}
{"angle": "C5-C6-S7", "value_degrees": 110.4}
{"angle": "C5-C6-C11", "value_degrees": 110.1}
{"angle": "S7-C6-C11", "value_degrees": 111.3}
{"angle": "C6-S7-C8", "value_degrees": 96.4}
{"angle": "S7-C8-C9", "value_degrees": 112.4}